# Calculated conformers (isolated molecules, atoms numbered as in the SMILES, hydrogens last, ±0.1 kcal/mol)

## C=C[C@@H]1COC[C@@H]([C@H](O)[C@H]2CCC[C@@H](OCC)S2)C1

conformer	shape	energy above the lowest (kcal/mol)
1	C1-C2-C3-C4 10°; C6-C7-C8-O9 -59°; C7-C8-O9-H30 -172°; C7-C8-C10-C11 61°; C13-C14-O15-C16 -168°; C2 on C3 axial; C8 on C7 equatorial; C8 on C10 equatorial; O15 on C14 equatorial	0.00
2	C1-C2-C3-C4 -129°; C6-C7-C8-O9 -59°; C7-C8-O9-H30 -172°; C7-C8-C10-C11 62°; C13-C14-O15-C16 -161°; C2 on C3 axial; C8 on C7 equatorial; C8 on C10 equatorial; O15 on C14 equatorial	0.73
3	C1-C2-C3-C4 10°; C6-C7-C8-O9 31°; C7-C8-O9-H30 -176°; C7-C8-C10-C11 64°; C13-C14-O15-C16 -165°; C2 on C3 axial; C8 on C7 equatorial; C8 on C10 equatorial; O15 on C14 equatorial	2.51
4	C1-C2-C3-C4 -128°; C6-C7-C8-O9 68°; C7-C8-O9-H30 -62°; C7-C8-C10-C11 -173°; C13-C14-O15-C16 -159°; C2 on C3 axial; C8 on C7 equatorial; C8 on C10 equatorial; O15 on C14 equatorial	3.07
5	C1-C2-C3-C4 -127°; C6-C7-C8-O9 169°; C7-C8-O9-H30 -180°; C7-C8-C10-C11 67°; C13-C14-O15-C16 -165°; C2 on C3 axial; C8 on C7 equatorial; C8 on C10 equatorial; O15 on C14 equatorial	4.06

## C=C[C@@H]1COC[C@@H]2SCC[C@@H]12

conformer	shape	energy above the lowest (kcal/mol)
1	C1-C2-C3-C4 -119°; C2 on C3 equatorial; S8 on C7 equatorial; C10 on C11 equatorial	0.00
2	C1-C2-C3-C4 103°; C2 on C3 equatorial; S8 on C7 equatorial; C10 on C11 equatorial	0.97
3	C1-C2-C3-C4 6°; C2 on C3 equatorial; S8 on C7 equatorial; C10 on C11 equatorial	1.24
4	C1-C2-C3-C4 -125°	5.39
5	C1-C2-C3-C4 118°	6.67

## C=C[C@@H]1COCC[C@H](Cl)[C@@H]1NC(C)=O

conformer	shape	energy above the lowest (kcal/mol)
1	C1-C2-C3-C4 123°; C8-C10-N11-C12 113°; C10-N11-C12-C13 -176°; hydrogen bond N11-H···O5 2.26 Å	0.00
2	C1-C2-C3-C4 -129°; C8-C10-N11-C12 73°; C10-N11-C12-C13 -175°	0.79
3	C1-C2-C3-C4 -5°; C8-C10-N11-C12 123°; C10-N11-C12-C13 176°; hydrogen bond N11-H···O5 2.29 Å	1.30
4	C1-C2-C3-C4 -123°; C8-C10-N11-C12 150°; C10-N11-C12-C13 174°	2.26
5	C1-C2-C3-C4 -120°; C8-C10-N11-C12 74°; C10-N11-C12-C13 -170°	2.72

## C=C[C@@H]1COCC[C@H](Cl)[C@H]1NC(C)=O

conformer	shape	energy above the lowest (kcal/mol)
1	C1-C2-C3-C4 -122°; C8-C10-N11-C12 61°; C10-N11-C12-C13 -171°	0.00
2	C1-C2-C3-C4 -115°; C8-C10-N11-C12 58°; C10-N11-C12-C13 -172°	0.71
3	C1-C2-C3-C4 -107°; C8-C10-N11-C12 -128°; C10-N11-C12-C13 180°	0.75
4	C1-C2-C3-C4 -104°; C8-C10-N11-C12 -137°; C10-N11-C12-C13 177°	1.66
5	C1-C2-C3-C4 2°; C8-C10-N11-C12 -117°; C10-N11-C12-C13 172°	2.03

## C=C[C@@H]1COCC[C@@H]1O[C@@H](CS)SC

conformer	shape	energy above the lowest (kcal/mol)
1	C1-C2-C3-C4 -117°; C7-C8-O9-C10 172°; C8-O9-C10-C11 175°; O9-C10-C11-S12 66°; C10-C11-S12-H29 -59°; C2 on C3 axial; O9 on C8 equatorial	0.00
2	C1-C2-C3-C4 7°; C7-C8-O9-C10 168°; C8-O9-C10-C11 176°; O9-C10-C11-S12 66°; C10-C11-S12-H29 -60°; C2 on C3 axial; O9 on C8 equatorial	0.84
3	C1-C2-C3-C4 134°; C7-C8-O9-C10 173°; C8-O9-C10-C11 174°; O9-C10-C11-S12 66°; C10-C11-S12-H29 -58°; C2 on C3 axial; O9 on C8 equatorial	2.02
4	C1-C2-C3-C4 -133°; C7-C8-O9-C10 86°; C8-O9-C10-C11 103°; O9-C10-C11-S12 -65°; C10-C11-S12-H29 -174°; C2 on C3 axial; O9 on C8 equatorial	3.21

## C=C[C@@H]1COCC[C@H]1O[C@@H](CS)SC

conformer	shape	energy above the lowest (kcal/mol)
1	C1-C2-C3-C4 -109°; C7-C8-O9-C10 -87°; C8-O9-C10-C11 158°; O9-C10-C11-S12 -67°; C10-C11-S12-H29 61°; C2 on C3 equatorial; O9 on C8 equatorial	0.00
2	C1-C2-C3-C4 -112°; C7-C8-O9-C10 -89°; C8-O9-C10-C11 159°; O9-C10-C11-S12 -69°; C10-C11-S12-H29 60°; C2 on C3 equatorial; O9 on C8 equatorial	2.13
3	C1-C2-C3-C4 -118°; C7-C8-O9-C10 -60°; C8-O9-C10-C11 173°; O9-C10-C11-S12 60°; C10-C11-S12-H29 -55°; C2 on C3 equatorial; O9 on C8 equatorial	2.67
4	C1-C2-C3-C4 -108°; C7-C8-O9-C10 -79°; C8-O9-C10-C11 168°; O9-C10-C11-S12 -173°; C10-C11-S12-H29 81°; C2 on C3 equatorial; O9 on C8 equatorial	4.20
5	C1-C2-C3-C4 118°; C7-C8-O9-C10 62°; C8-O9-C10-C11 132°; O9-C10-C11-S12 -171°; C10-C11-S12-H29 -55°; C2 on C3 equatorial; O9 on C8 equatorial	4.84